Conformers, calculated (gas phase, atoms numbered as in the SMILES, hydrogens last, machine-learned potential, ±0.4 kJ/mol)

**CN(C)CC#CCBr**

conformer,shape,energy above the lowest (kJ/mol)
1,C1-N2-C4-C5 -62°,0.00
2,C1-N2-C4-C5 63°,0.99
3,C1-N2-C4-C5 64°,4.47

**CC[C@H]1SCC[C@H](C)[C@H]1OCc1cccc(Br)c1C**

conformer,shape,energy above the lowest (kJ/mol)
1,C1-C2-C3-S4 73°; C7-C9-O10-C11 -159°; C9-O10-C11-C12 170°; O10-C11-C12-C13 -109°; C2 on C3 axial; C8 on C7 equatorial; O10 on C9 equatorial,0.00
2,C1-C2-C3-S4 69°; C7-C9-O10-C11 -168°; C9-O10-C11-C12 170°; O10-C11-C12-C13 4°; C2 on C3 axial; C8 on C7 equatorial; O10 on C9 equatorial,1.23
3,C1-C2-C3-S4 70°; C7-C9-O10-C11 -162°; C9-O10-C11-C12 173°; O10-C11-C12-C13 6°; C2 on C3 axial; C8 on C7 equatorial; O10 on C9 equatorial,1.28
4,C1-C2-C3-S4 70°; C7-C9-O10-C11 -155°; C9-O10-C11-C12 68°; O10-C11-C12-C13 68°; C2 on C3 axial; C8 on C7 equatorial; O10 on C9 equatorial,2.64
5,C1-C2-C3-S4 70°; C7-C9-O10-C11 -116°; C9-O10-C11-C12 -83°; O10-C11-C12-C13 -27°; C2 on C3 axial; C8 on C7 equatorial; O10 on C9 equatorial,7.43

**CP(C)CC(=N)S(C)(=O)=O**

conformer,shape,energy above the lowest (kJ/mol)
1,C1-P2-C4-C5 177°; P2-C4-C5-N6 -90°; C4-C5-S7-C8 -72°; hydrogen bond N6-H···O9 2.20 Å,0.00
2,C1-P2-C4-C5 175°; P2-C4-C5-N6 51°; C4-C5-S7-C8 -180°,1.43
3,C1-P2-C4-C5 64°; P2-C4-C5-N6 -72°; C4-C5-S7-C8 74°; hydrogen bond N6-H···O10 2.21 Å,2.96

**C[C@H]1CC[C@H](N(C)c2nnsc2C(F)(F)F)[C@H]([C@H](F)CO)N1**

conformer,shape,energy above the lowest (kJ/mol)
1,C4-C5-N6-C7 -36°; C5-N6-C8-N9 17°; S11-C12-C13-F14 -131°; C5-C17-C18-F19 -59°; C17-C18-C20-O21 62°; C1 on C2 equatorial; N6 on C5 equatorial; C18 on C17 axial; hydrogen bond O21-H···N22 1.91 Å,0.00
2,C4-C5-N6-C7 -33°; C5-N6-C8-N9 136°; S11-C12-C13-F14 -105°; C5-C17-C18-F19 -60°; C17-C18-C20-O21 67°; C1 on C2 equatorial; N6 on C5 equatorial; C18 on C17 axial; hydrogen bond N22-H···O21 2.30 Å,14.83
3,C4-C5-N6-C7 165°; C5-N6-C8-N9 62°; S11-C12-C13-F14 -121°; C5-C17-C18-F19 -159°; C17-C18-C20-O21 176°; C1 on C2 equatorial; N6 on C5 equatorial; C18 on C17 axial,14.89
4,C4-C5-N6-C7 38°; C5-N6-C8-N9 -14°; S11-C12-C13-F14 145°; C5-C17-C18-F19 -171°; C17-C18-C20-O21 50°; C1 on C2 equatorial; N6 on C5 equatorial; C18 on C17 axial,15.59
5,C4-C5-N6-C7 -35°; C5-N6-C8-N9 -129°; S11-C12-C13-F14 -8°; C5-C17-C18-F19 -56°; C17-C18-C20-O21 -53°; C1 on C2 equatorial; N6 on C5 equatorial; C18 on C17 axial,22.39